**Geometry, calculated (gas phase, Å, at the energy minimum)**

**CSCc1[nH]cnc1CCc1ccc(/C=N/OC(C)(C)C)cc1, C18H25N3OS**

48
CSCc1[nH]cnc1CCc1ccc(/C=N/OC(C)(C)C)cc1
C -0.420 -1.470 -3.804
H 4.529 1.828 4.608
H 5.112 2.421 2.253
O 2.796 1.266 2.823
H -5.196 0.503 -0.995
H 0.362 -3.103 -1.774
C -2.723 -1.945 -1.289
C 0.278 -1.099 -2.528
C 1.944 3.527 3.081
H -2.189 -0.286 -3.436
H 2.161 -0.817 1.963
N -3.099 -3.143 -0.727
H -0.071 -0.834 -4.619
C -1.948 -1.326 -3.668
C 1.117 0.610 -1.021
H -5.374 -1.267 -0.953
C -3.081 -4.077 -1.712
H 3.895 3.133 1.182
H 1.367 -2.459 0.389
C 1.411 -0.361 -0.058
H -2.418 -1.572 -4.620
C 1.139 -1.699 -0.348
H -1.627 -0.719 0.080
C 1.988 -0.021 1.242
C 4.261 3.099 2.206
C -5.283 -0.368 -0.348
C 0.559 0.240 -2.234
H 2.209 4.535 3.398
C -2.562 -0.706 -0.484
H 0.332 1.001 -2.971
S -3.864 -0.480 0.755
H 4.001 3.486 4.929
H 1.160 3.149 3.737
C 0.580 -2.062 -1.568
H 1.558 3.571 2.065
H 2.899 2.133 5.227
N -2.710 -3.566 -2.861
H 1.329 1.648 -0.806
H -2.527 0.160 -1.144
H -3.357 -5.103 -1.539
C -2.491 -2.224 -2.611
H -0.194 -2.504 -4.068
H -6.166 -0.261 0.277
C 3.681 2.509 4.569
H -3.407 -3.255 0.224
C 3.166 2.627 3.148
N 2.280 1.188 1.537
H 4.593 4.096 2.493

Rotational constants (GHz): 0.397, 0.108, 0.095

**CSCc1c(CN)cc(C)cc1CCO, C12H19NOS**

34
CSCc1c(CN)cc(C)cc1CCO
C 0.053 -3.053 3.096
C 0.395 -1.349 0.981
H -2.733 -0.991 -1.429
C 1.804 1.131 1.648
H 1.953 2.166 1.970
H -1.996 3.663 -2.006
H -0.348 3.752 -2.615
H -1.868 -1.942 -0.231
H 1.484 0.564 2.523
H -2.098 1.194 -2.031
C -0.948 3.638 -1.712
C 0.717 1.114 0.605
C -0.616 2.353 -1.007
C 0.044 -0.071 0.273
H -0.457 -0.439 -3.168
H -1.613 -2.903 -2.490
H 1.442 -1.340 1.277
H 0.228 -2.215 0.344
H 0.911 3.210 0.229
S -0.646 -1.520 2.460
C -1.037 -2.022 -2.215
H -0.074 -3.862 2.379
C -1.294 1.175 -1.305
C -0.984 -0.034 -0.680
H -0.483 -3.302 4.009
H -0.750 4.497 -1.073
N 3.026 0.506 1.126
H 3.767 0.566 1.812
C -1.739 -1.274 -1.083
H -0.046 -2.354 -1.888
O -0.932 -1.244 -3.394
C 0.385 2.301 -0.041
H 3.342 1.012 0.308
H 1.110 -2.927 3.326

Rotational constants (GHz): 0.575, 0.413, 0.294

**CSCc1cc(C[C@@H](Cl)Cc2csnc2[N+](=O)[O-])[nH]n1, C11H13ClN4O2S2**

33
CSCc1cc(C[C@@H](Cl)Cc2csnc2[N+](=O)[O-])[nH]n1
H -1.101 2.028 -1.160
O 0.509 2.461 0.549
H 3.915 -2.371 -0.959
C -1.196 0.083 -2.110
H 2.248 -3.072 2.517
C -1.301 2.640 1.940
O 0.798 3.430 2.469
H 3.544 -2.187 1.689
C 1.954 -1.688 -1.360
Cl -3.353 1.603 -1.569
H 2.967 -3.471 -1.968
H 1.267 1.293 -1.349
H 0.000 -2.660 -1.867
C 0.153 -0.468 -1.781
N 0.116 2.867 1.642
C -2.092 1.621 1.342
C 0.586 -1.773 -1.705
N 2.336 -0.424 -1.216
C 2.923 -2.792 -1.118
C -1.688 1.116 -1.102
S -3.414 3.011 2.981
C -1.687 0.594 0.330
H -1.197 0.541 -3.100
C 2.536 -2.584 1.589
H -4.210 1.115 1.644
N 1.233 0.299 -1.492
H -0.683 0.229 0.548
C -3.354 1.729 1.873
H -1.902 -0.747 -2.141
H -2.368 -0.256 0.392
H 1.844 -1.772 1.377
N -1.850 3.439 2.820
S 2.467 -3.832 0.295

Rotational constants (GHz): 0.392, 0.142, 0.124

**CSCc1ccc(CO)cc1C(=O)[C@@H](C=O)c1cn[nH]n1, C14H15N3O3S**

36
CSCc1ccc(CO)cc1C(=O)[C@@H](C=O)c1cn[nH]n1
H 1.403 2.728 1.979
H -1.552 -0.040 -0.776
H 0.135 -3.931 -1.249
H 2.360 -3.034 -0.697
H 3.798 -1.302 -0.182
O 0.067 4.185 1.593
C 2.730 -1.524 2.499
H 2.709 -1.324 3.568
N -2.859 3.531 -1.317
H -2.302 -2.676 -2.511
C 0.250 -2.875 -1.039
H 3.504 -2.260 2.290
C -1.481 2.442 0.041
N -3.459 2.612 -0.581
H -3.262 -1.628 -0.091
C -1.587 3.443 -0.936
C 0.572 -0.176 -0.468
H 1.760 -1.907 2.187
O 1.587 1.959 -0.688
C -0.283 1.942 0.773
C 3.053 -0.518 -0.045
H -4.445 2.440 -0.653
H -2.333 -3.585 -1.005
C 0.462 3.052 1.509
H -0.607 1.206 1.513
H -0.830 4.082 -1.352
C 0.715 1.282 -0.183
H 3.350 0.350 -0.628
O -3.291 -1.743 -1.044
C -0.689 -0.691 -0.763
C -0.861 -2.038 -1.066
C 1.508 -2.368 -0.731
C -2.222 -2.582 -1.428
C 1.696 -1.017 -0.451
S 3.099 0.037 1.682
N -2.694 1.926 0.250

Rotational constants (GHz): 0.340, 0.253, 0.163

**CSCc1ccc(P(C)C)nc1, C9H14NPS**

26
CSCc1ccc(P(C)C)nc1
C 0.066 -1.481 1.307
H -0.325 -2.783 -0.364
H 0.364 -2.269 1.986
C -0.104 0.104 -3.456
C 2.930 1.061 2.275
P -1.182 -1.100 -2.584
C 0.456 0.225 3.130
N -0.667 0.556 -0.450
C 0.061 -0.157 1.737
H -2.598 0.861 -2.225
H 4.010 0.989 2.382
H 0.928 -0.242 -3.432
H -3.109 -0.090 -3.643
H -0.322 1.859 1.102
H -0.418 0.165 -4.498
H -0.078 -0.380 3.863
C -2.750 -0.145 -2.615
C -0.308 -1.766 0.003
C -0.310 0.814 0.809
H -0.169 1.088 -2.994
H 0.215 1.271 3.322
S 2.210 -0.056 3.487
C -0.671 -0.723 -0.851
H 2.622 2.088 2.465
H -3.503 -0.656 -2.018
H 2.652 0.772 1.264

Rotational constants (GHz): 1.841, 0.311, 0.301

**CSCc1ccc2c(c1)C[C@@H](CO)N2, C11H15NOS**

29
CSCc1ccc2c(c1)C[C@@H](CO)N2
H -1.808 -2.688 3.534
H 0.423 2.008 1.981
H -1.341 3.191 -3.690
H 0.333 -2.816 0.557
N -0.566 -0.627 2.210
C -0.533 2.977 -2.994
O 0.137 -3.218 3.063
H 0.741 -0.910 -2.034
H 0.540 -2.357 3.224
H -1.111 -2.515 -0.419
C 1.769 1.568 -2.469
C 0.010 0.071 1.133
H -1.591 -3.861 2.232
C 0.102 -0.752 0.008
C -1.189 -2.947 2.668
C 1.173 1.028 -1.202
C 0.680 -0.283 -1.153
C 1.067 1.834 -0.072
C -1.243 -1.818 1.655
C 0.489 1.369 1.112
H 2.272 2.516 -2.281
H 2.503 0.878 -2.885
H -0.005 3.902 -2.767
C -0.468 -2.101 0.355
H -1.149 -0.063 2.811
H -0.948 2.554 -2.082
H -2.289 -1.591 1.419
H 1.443 2.849 -0.113
S 0.559 1.799 -3.802

Rotational constants (GHz): 1.660, 0.271, 0.258